Conformers, computed (gas phase, atoms numbered as in the SMILES, hydrogens last, ±0.1 kcal/mol):

**CNc1ccc2cc(C(F)(F)F)ccc2c1**

conformer: shape, energy above the lowest (kcal/mol)
1: C1-N2-C3-C4 168°; C7-C8-C9-F10 -120°, 0.00
2: C1-N2-C3-C4 -19°; C7-C8-C9-F10 0°, 1.30

**CNc1ccc2cc[nH]c2c1**

1: C1-N2-C3-C4 -165°, 0.00
2: C1-N2-C3-C4 21°, 0.98

**CNc1ccc2ccc3c(c2n1)CNCC3**

1: C1-N2-C3-C4 -171°, 0.00
2: C1-N2-C3-C4 -171°, 0.06
3: C1-N2-C3-C4 18°, 1.07
4: C1-N2-C3-C4 -17°, 1.17

**CNc1ccc2ccc3ccccc3c2c1**

1: C1-N2-C3-C4 166°, 0.00
2: C1-N2-C3-C4 20°, 0.91

**CNc1ccc2cncnc2c1CO[C@H]1CC[C@@H](OC)CC1**

1: C1-N2-C3-C4 8°; C11-C12-C13-O14 -126°; C12-C13-O14-C15 59°; C13-O14-C15-C16 61°; C17-C18-O19-C20 -168°; O14 on C15 axial; O19 on C18 equatorial; hydrogen bond N2-H···O14 2.03 Å, 0.00
2: C1-N2-C3-C4 -10°; C11-C12-C13-O14 124°; C12-C13-O14-C15 -164°; C13-O14-C15-C16 80°; C17-C18-O19-C20 -68°; O14 on C15 axial; O19 on C18 equatorial; hydrogen bond N2-H···O14 2.02 Å, 1.56
3: C1-N2-C3-C4 -11°; C11-C12-C13-O14 126°; C12-C13-O14-C15 -169°; C13-O14-C15-C16 82°; C17-C18-O19-C20 -170°; O14 on C15 equatorial; O19 on C18 axial; hydrogen bond N2-H···O14 1.99 Å, 1.78
4: C1-N2-C3-C4 -10°; C11-C12-C13-O14 123°; C12-C13-O14-C15 -176°; C13-O14-C15-C16 -64°; C17-C18-O19-C20 -169°; O14 on C15 equatorial; O19 on C18 axial; hydrogen bond N2-H···O14 2.03 Å, 3.51
5: C1-N2-C3-C4 9°; C11-C12-C13-O14 -124°; C12-C13-O14-C15 66°; C13-O14-C15-C16 65°; C17-C18-O19-C20 -174°; hydrogen bond N2-H···O14 2.03 Å, 5.03

**CNc1ccc2ncoc2c1C(=O)[C@@H]1CC[C@@H]2CCC[C@@H]2C1**

1: C1-N2-C3-C4 2°; C10-C11-C12-O13 180°; C11-C12-C14-C15 -159°; C12 on C14 equatorial; C18 on C17 axial; C20 on C21 equatorial; hydrogen bond N2-H···O13 1.78 Å, 0.00
2: C1-N2-C3-C4 0°; C10-C11-C12-O13 178°; C11-C12-C14-C15 -76°; C12 on C14 equatorial; C18 on C17 axial; C20 on C21 equatorial; hydrogen bond N2-H···O13 1.78 Å, 0.08
3: C1-N2-C3-C4 1°; C10-C11-C12-O13 -178°; C11-C12-C14-C15 -160°; hydrogen bond N2-H···O13 1.78 Å, 2.89
4: C1-N2-C3-C4 -1°; C10-C11-C12-O13 180°; C11-C12-C14-C15 -75°; hydrogen bond N2-H···O13 1.78 Å, 3.03
5: C1-N2-C3-C4 1°; C10-C11-C12-O13 174°; C11-C12-C14-C15 -72°; hydrogen bond N2-H···O13 1.79 Å, 3.39